Computed proton affinities of CN(C[N+](=O)[O-])c1c(C(F)F)cc(O)c(OC(F)(F)F)c1Br (isolated molecules, 298.15 K, from a machine-learned potential, ±0.7 kcal/mol):

ion formed: atom; proton affinity (kcal/mol)
- C[NH+](C[N+](=O)[O-])c1c(C(F)F)cc(O)c(OC(F)(F)F)c1Br: N; 207.2
- CN(C[N+](=O)[O-])c1c(C(F)F)cc([OH2+])c(OC(F)(F)F)c1Br: O; 169.9
- CN(C[N+](=O)[O-])c1c(C(F)F)cc(O)c([OH+]C(F)(F)F)c1Br: O; 162.1